**Deprotonation enthalpies, computed (gas phase, 298.15 K, ±2 kJ/mol)**

C#Cc1cccnc1[N+](=O)[O-]

ion formed	atom	deprotonation enthalpy (kJ/mol)
[C-]#Cc1cccnc1[N+](=O)[O-]	C	1497.5

CCCC(=O)OCC(C)(C)C

ion formed	atom	deprotonation enthalpy (kJ/mol)
CC[CH-]C(=O)OCC(C)(C)C	C	1546.0

CCOC(=S)CC(N)=O

ion formed	atom	deprotonation enthalpy (kJ/mol)
CCOC(=S)[CH-]C(N)=O	C	1397.3
CCOC(=S)CC([NH-])=O	N	1485.8